**Electron affinities of radicals, computed (gas phase, 298.15 K, machine-learned potential, ±2 kJ/mol)**

{"radical": "[CH2]C(=O)C=CC(O)S(C)(=O)=O", "anion": "[CH2-]C(=O)C=CC(O)S(C)(=O)=O", "electron_affinity_kj_per_mol": 260.4}
{"radical": "[CH2]S(=O)(=O)C(O)C=CC(C)=O", "anion": "[CH2-]S(=O)(=O)C(O)C=CC(C)=O", "electron_affinity_kj_per_mol": 276.0}
{"radical": "CC(=O)C=C[C](O)S(C)(=O)=O", "anion": "CC(=O)C=C[C-](O)S(C)(=O)=O", "electron_affinity_kj_per_mol": 277.1}
{"radical": "C[Si](C)(C)C=CC([O])=O", "anion": "C[Si](C)(C)C=CC(=O)[O-]", "electron_affinity_kj_per_mol": 341.9}